Isomers, computed (isolated molecules, 298.15 K)

**C14H18F2N6OS (±0.3 kcal/mol)**

isomer: relative enthalpy (kcal/mol)
CC(C)NC[C@](C)(c1nnns1)c1c(/C=N/O)cncc1C(F)F: 0.0
CC(C)NC[C@](C)(c1nnns1)c1c(/C=N\O)cncc1C(F)F: 1.9

**C11H13N3O3 (±0.3 kcal/mol)**

C/N=C(/CNC(C)=O)c1ccc([N+](=O)[O-])cc1: 0.0
C/N=C(\CNC(C)=O)c1ccc([N+](=O)[O-])cc1: 1.3

**C21H36O2 (±0.3 kcal/mol)**

C1CCCC(O[C@H]2[C@H]3C[C@H](CCC4CCCC4)CO[C@H]32)CCC1: 0.0
C1CCCC(O[C@H]2[C@H]3C[C@@H](CCC4CCCC4)CO[C@H]32)CCC1: 2.4
C1CCCC(O[C@H]2[C@H]3C[C@H](CCC4CCCC4)CO[C@@H]32)CCC1: 32.0

**C17H23ClF3NOSi (±0.3 kcal/mol)**

CC[Si@](C)(CCl)c1ccccc1[C@@H](C(=O)N1CCCC1)C(F)(F)F: 0.0
CC[Si@](C)(CCl)c1ccccc1[C@H](C(=O)N1CCCC1)C(F)(F)F: 1.8

**C12H15NO (±0.2 kcal/mol)**

Nc1ccc([C@H]2C=CCC[C@@H]2O)cc1: 0.0
Nc1ccc([C@H]2C=CCC[C@H]2O)cc1: 0.8

**C9H12O3Si (±0.6 kcal/mol)**

O=C(O)CC[SiH2]Oc1ccccc1: 0.0
CC(=O)O[SiH2]COc1ccccc1: 13.2
O=C(O)C[SiH2]COc1ccccc1: 33.6

**C10H13Cl (±0.5 kcal/mol)**

C=CC[C@@H]1C=C[C@H](CCl)C=C1: 0.0
CC#C[C@H]1C=CCC[C@@H]1CCl: 8.8

**C8H12F2S2 (±0.2 kcal/mol)**

FC(F)[C@]12CSCC[C@H]1CSC2: 0.0
FC(F)[C@]12CSCC[C@@H]1CSC2: 2.7